Proton affinities of CC(C)C1CCCS1 (calculated, isolated molecules, 298.15 K, machine-learned potential, ±1.9 kJ/mol):

ion formed: atom, proton affinity (kJ/mol)
CC(C)C1CCC[SH+]1: S, 867.5